A distorted molecule: computed positions (Å), relaxed positions (Å), forces (eV/Å, ±0.009) and work on the way back, half of force times distance (eV); atoms in the order of the SMILES, hydrogens last

## C=C[C@@H](O)[C@H](O)Cc1ccncc1

atom,x (Å),y (Å),z (Å),x0 (Å),y0 (Å),z0 (Å),Fx (eV/Å),Fy (eV/Å),Fz (eV/Å),work (eV)
C1,-0.66,-2.23,1.56,-0.68,-2.27,1.57,2.72,-2.19,5.56,0.04
C2,-1.32,-2.04,0.51,-1.31,-1.97,0.43,-0.46,3.20,-6.48,0.37
C3,-0.72,-1.36,-0.78,-0.63,-1.39,-0.77,2.21,-3.91,-0.06,0.16
O4,-0.78,-2.46,-1.89,-0.74,-2.28,-1.89,-9.91,15.30,-2.79,1.18
C5,-1.32,-0.08,-1.38,-1.27,-0.10,-1.24,-0.56,0.64,4.13,0.27
O6,-0.70,0.32,-2.52,-0.66,0.32,-2.45,-0.34,5.05,2.52,0.08
C7,-1.18,1.07,-0.29,-1.15,1.05,-0.24,1.08,-3.20,3.39,0.13
C8,0.26,1.34,0.27,0.25,1.33,0.23,-5.58,0.27,-6.67,0.16
C9,1.22,1.83,-0.54,1.23,1.83,-0.63,0.46,1.27,-7.20,0.33
C10,2.46,2.06,-0.22,2.50,2.06,-0.13,4.93,0.84,4.52,0.30
N11,2.85,1.82,1.29,2.87,1.83,1.13,1.27,1.01,-4.68,0.39
C12,1.96,1.26,2.03,1.93,1.37,1.95,-4.47,2.16,-13.29,0.72
C13,0.62,1.07,1.42,0.62,1.10,1.55,1.83,-3.50,13.59,0.83
H14,0.45,-2.07,1.57,0.37,-2.07,1.68,-1.35,0.04,0.54,0.08
H15,-1.24,-2.75,2.41,-1.21,-2.70,2.41,1.63,0.91,-1.17,0.05
H16,-2.29,-2.32,0.38,-2.37,-2.18,0.32,-2.63,-0.61,-0.03,0.06
H17,0.42,-1.34,-0.60,0.43,-1.21,-0.54,-1.57,0.90,-0.23,0.04
H18,-0.34,-3.10,-1.73,-0.31,-3.10,-1.66,9.18,-12.87,3.95,0.28
H19,-2.42,-0.19,-1.40,-2.33,-0.30,-1.41,0.38,-0.27,-0.77,0.04
H20,-0.64,-0.42,-2.98,-0.58,-0.47,-3.00,0.72,-5.44,-4.16,0.20
H21,-1.59,1.92,-0.70,-1.57,1.93,-0.72,-0.85,1.90,-0.75,0.01
H22,-1.78,0.75,0.71,-1.78,0.82,0.62,0.94,0.76,-2.56,0.14
H23,1.06,1.97,-1.68,1.00,2.03,-1.66,-0.39,-0.18,2.22,0.03
H24,3.31,2.51,-0.90,3.28,2.45,-0.79,-1.98,-1.18,1.71,0.16
H25,2.28,1.22,2.87,2.23,1.19,2.98,2.62,-1.38,11.03,0.56
H26,0.00,0.68,2.33,-0.09,0.72,2.27,0.11,0.49,-2.32,0.07

Sum of the work: 6.68 eV. Energy above the relaxed shape: 6.55 eV